# Bond dissociation enthalpy by substituent, calculated (isolated molecules, 298.15 K, ±3 kJ/mol)

substituent: molecule | product | bond dissociation enthalpy (kJ/mol)
- carbamoyl: NC(=O)c1ccc(CCO)cc1 | NC(=O)c1c[c]c(CCO)cc1 + [H] | 471.6
- allyl: C=CCc1ccc(CCO)cc1 | C=CCc1c[c]c(CCO)cc1 + [H] | 471.2
- amino: Nc1ccc(CCO)cc1 | Nc1c[c]c(CCO)cc1 + [H] | 470.0
- H: (2-hydroxyethyl)benzene (OCCc1ccccc1) | OCCc1[c]cccc1 + [H] | 470.8
- methyl: Cc1ccc(CCO)cc1 | Cc1c[c]c(CCO)cc1 + [H] | 470.2
- cyclobutyl: OCCc1ccc(C2CCC2)cc1 | OCCc1[c]cc(C2CCC2)cc1 + [H] | 469.9
- fluoromethyl: OCCc1ccc(CF)cc1 | OCCc1[c]cc(CF)cc1 + [H] | 472.2

- mercapto: CC(=O)Nc1ccc2ccc(S)cc2n1 | CC(=O)Nc1ccc2ccc(S)[c]c2n1 + [H] | 480.8
- hydroxymethyl: CC(=O)Nc1ccc2ccc(CO)cc2n1 | CC(=O)Nc1ccc2ccc(CO)[c]c2n1 + [H] | 480.3
- methylthio: CSc1ccc2ccc(NC(C)=O)nc2c1 | CSc1[c]c2nc(NC(C)=O)ccc2cc1 + [H] | 478.6
- methoxycarbonyl: COC(=O)c1ccc2ccc(NC(C)=O)nc2c1 | COC(=O)c1[c]c2nc(NC(C)=O)ccc2cc1 + [H] | 484.1
- cyano: CC(=O)Nc1ccc2ccc(C#N)cc2n1 | CC(=O)Nc1ccc2ccc(C#N)[c]c2n1 + [H] | 487.8
- carbamoyl: CC(=O)Nc1ccc2ccc(C(N)=O)cc2n1 | CC(=O)Nc1ccc2ccc(C(N)=O)[c]c2n1 + [H] | 472.1
- chloro: CC(=O)Nc1ccc2ccc(Cl)cc2n1 | CC(=O)Nc1ccc2ccc(Cl)[c]c2n1 + [H] | 487.6
- vinyl: C=Cc1ccc2ccc(NC(C)=O)nc2c1 | C=Cc1[c]c2nc(NC(C)=O)ccc2cc1 + [H] | 481.7

- dimethylamino: CC(=O)CNC(=O)c1cccc(N(C)C)c1 | CC(=O)CNC(=O)c1c[c]cc(N(C)C)c1 + [H] | 470.2
- trifluoromethyl: CC(=O)CNC(=O)c1cccc(C(F)(F)F)c1 | CC(=O)CNC(=O)c1c[c]cc(C(F)(F)F)c1 + [H] | 474.5
- mercapto: CC(=O)CNC(=O)c1cccc(S)c1 | CC(=O)CNC(=O)c1c[c]cc(S)c1 + [H] | 472.5
- aminomethyl: CC(=O)CNC(=O)c1cccc(CN)c1 | CC(=O)CNC(=O)c1c[c]cc(CN)c1 + [H] | 471.1
- methylsulfonyl: CC(=O)CNC(=O)c1cccc(S(C)(=O)=O)c1 | CC(=O)CNC(=O)c1c[c]cc(S(C)(=O)=O)c1 + [H] | 474.0
- ethyl: CCc1cccc(C(=O)NCC(C)=O)c1 | CCc1c[c]cc(C(=O)NCC(C)=O)c1 + [H] | 471.5
- fluoro: CC(=O)CNC(=O)c1cccc(F)c1 | CC(=O)CNC(=O)c1c[c]cc(F)c1 + [H] | 473.8
- carbamoyl: CC(=O)CNC(=O)c1cccc(C(N)=O)c1 | CC(=O)CNC(=O)c1c[c]cc(C(N)=O)c1 + [H] | 473.1